## Isomers, calculated (isolated molecules, 298.15 K, ±0.2 kcal/mol)

### C7H11NO3

isomer: relative enthalpy (kcal/mol)
O=C(C[C@H]1CO1)NC[C@@H]1CO1: 0.0
O=C(C[C@H]1CO1)NC[C@H]1CO1: 0.0

### C13H13NS

C=CC#Cc1cccc(/C=C/SCN)c1: 0.0
C=CC#Cc1cccc(/C=C\SCN)c1: 0.6